# Acidities of C=CC(OC#N)[N+](=O)[O-], calculated (gas phase, 298.15 K, ±2 kJ/mol)

ion formed: atom; deprotonation enthalpy (kJ/mol)
C=C[C-](OC#N)[N+](=O)[O-]: C; 1376